## Acidities (computed, gas phase, 298.15 K, ±3 kJ/mol)

### CCc1c(F)c(C)cc(F)c1NC(=O)c1ccccc1

ion formed: atom | deprotonation enthalpy (kJ/mol)
- CCc1c(F)c(C)cc(F)c1[N-]C(=O)c1ccccc1: N | 1416

### CCc1c(F)c(N[Si](C)(C)C)cc2ncncc12

- CCc1c(F)c([N-][Si](C)(C)C)cc2ncncc12: N | 1448

### CCc1c(F)c(S(N)(=O)=O)cc(B(O)O)c1NC(C)=O

- CCc1c(F)c(S(N)(=O)=O)cc(B(O)O)c1[N-]C(C)=O: N | 1350
- CCc1c(F)c(S(N)(=O)=O)cc(B([O-])O)c1NC(C)=O: O | 1376
- CCc1c(F)c(S([NH-])(=O)=O)cc(B(O)O)c1NC(C)=O: N | 1415
- [CH2-]C(=O)Nc1c(B(O)O)cc(S(N)(=O)=O)c(F)c1CC: C | 1494